## Isomers (computed, isolated molecules, 298.15 K, from a machine-learned potential, ±0.5 kcal/mol)

### C9H14O3

isomer	ΔH relative to the lowest isomer listed (kcal/mol)
C=C(C)[C@@H](O)CC(=O)CC(C)=O	0.0
CC(=O)[C@@H](O)CC(=O)CC1CC1	7.7
C#CCCC(=O)C[C@@H](O)CCO	29.4
C#CC(CCC(C)=O)(OC)OC	46.3

### C7H6FNO3

isomer	ΔH relative to the lowest isomer listed (kcal/mol)
O=C(CF)O/N=C\c1ccco1	0.0
O=C(O)N(F)Oc1ccccc1	17.0
O=[N+]([O-])OCc1ccc(F)cc1	35.8

### C6H12N2O3

isomer	ΔH relative to the lowest isomer listed (kcal/mol)
CC(=O)O[C@@H](CCN)C(N)=O	0.0
COCCNC(=O)CC(N)=O	6.2
CC(=O)NCC(=O)C[C@@H](N)O	6.5
COC(=O)N1CCO[C@@H](N)C1	16.9
NC1(N(O)C(=O)O)CCCC1	33.1
NC(=O)[C@@]1(NO)CC[C@@H](O)C1	38.5
N[C@@H](C(=O)NCCO)[C@@H]1CO1	41.2
CON1CCN(C(=O)O)CC1	46.6
NN[C@@H]1CCOC[C@]1(O)C=O	56.2
O=[N+]([O-])C1(CO)CCNCC1	81.7
CCC/N=C(\C[N+](=O)[O-])OC	96.1
NC[C@@H]1CCC[C@H]1O[N+](=O)[O-]	107.1

### C7H8BrN3O

isomer	ΔH relative to the lowest isomer listed (kcal/mol)
Nc1ccc(NC(=O)NBr)cc1	0.0
NNc1ccc(C(N)=O)c(Br)c1	6.4
CNCC(=O)c1nccc(Br)n1	16.2